# Bond dissociation enthalpy by substituent (computed, gas phase, 298.15 K, machine-learned potential, ±1.9 kJ/mol)

| substituent | molecule | product | bond dissociation enthalpy (kJ/mol) |
| --- | --- | --- | --- |
| tert-butyl | CC(C)(C)CC(=N)O | CC(C)(C)CC(=[N])O + [H] | 413.0 |
| dihydroxyboryl | N=C(O)CB(O)O | [N]=C(O)CB(O)O + [H] | 414.4 |
| methoxycarbonyl | COC(=O)CC(=N)O | COC(=O)CC(=[N])O + [H] | 419.7 |
| bromo | N=C(O)CBr | [N]=C(O)CBr + [H] | 427.5 |
| chloro | N=C(O)CCl | [N]=C(O)CCl + [H] | 429.1 |